Computed vibrations of OC(=S)Cc1ccccc1, C8H8OS (gas phase, harmonic)

Vibrational wavenumbers, cm⁻¹: 25, 39, 89, 230, 272, 384, 410, 450, 488, 500, 628, 641, 665, 709, 741, 808, 840, 858, 933, 949, 988, 1007, 1019, 1050, 1096, 1118, 1151, 1175, 1200, 1223, 1311, 1320, 1345, 1365, 1430, 1484, 1490, 1532, 1635, 1652, 3068, 3144, 3176, 3179, 3189, 3199, 3209, 3736
Zero-point energy: 3.853 eV
Entropy at 298.15 K (vibrations below 60 cm^-1 counted as 60): 395.7 J/(mol K)
Rotational constants (GHz): 2.496, 0.677, 0.591